Electron affinities of radicals (calculated, isolated molecules, 298.15 K, ±0.5 kcal/mol)

radical: anion | electron affinity (kcal/mol)
CN(C)[C]1CC(C2CC2)OC1=O: CN(C)[C-]1CC(C2CC2)OC1=O | 28.2
CN(C)C1CC(C[NH])C(=O)O1: CN(C)C1CC(C[NH-])C(=O)O1 | 30.7
CN(C)[C]1CC(C=O)OC1=O: CN(C)[C-]1CC(C=O)OC1=O | 35.9
CN(C)C1C[C](CN)C(=O)O1: CN(C)C1C[C-](CN)C(=O)O1 | 41.8
CN(C)C1C[C](C=O)OC1=O: CN(C)C1C[C-](C=O)OC1=O | 44.9
CN(C)C1C[C](C=O)C(=O)O1: CN(C)C1C[C-](C=O)C(=O)O1 | 67.4